Enthalpies of homolysis (computed, isolated molecules, 298.15 K, from a machine-learned potential, ±2 kJ/mol)

C1CC2SCNCC2N1:

bond: radicals formed | enthalpy of homolysis (kJ/mol)
C-H: C1CC2SCNC[C]2N1 + hydrogen atom, [H] | 369.8
C-H: [CH]1NCC2NCCC2S1 + hydrogen atom, [H] | 374.5
C-H: C1C[C]2SCNCC2N1 + hydrogen atom, [H] | 382.1
C-H: [CH]1CC2SCNCC2N1 + hydrogen atom, [H] | 382.2
N-H: C1CC2SCNCC2[N]1 + hydrogen atom, [H] | 382.4
C-H: [CH]1NCSC2CCNC12 + hydrogen atom, [H] | 391.2
N-H: C1CC2SC[N]CC2N1 + hydrogen atom, [H] | 403.4
C-H: [CH]1CNC2CNCSC12 + hydrogen atom, [H] | 411.1

CN1CCC(Br)CC1:

C-Br: CN1CC[CH]CC1 + bromine atom, [Br] | 301.9
C-N: methyl radical, [CH3] + BrC1CC[N]CC1 | 338.9
C-H: CN1[CH]CC(Br)CC1 + hydrogen atom, [H] | 385.0
C-H: [CH2]N1CCC(Br)CC1 + hydrogen atom, [H] | 389.3
C-H: CN1C[CH]C(Br)CC1 + hydrogen atom, [H] | 407.4
C-H: CN1CC[C](Br)CC1 + hydrogen atom, [H] | 408.7

C=Cc1ccc(C(C)CCN)c(C)c1:

C-C: C=Cc1ccc([CH]C)c(C)c1 + [CH2]CN | 309.7
C-C: C=Cc1ccc([CH]CCN)c(C)c1 + methyl radical, [CH3] | 310.7
C-C: [CH2]C(C)c1ccc(C=C)cc1C + [CH2]N | 343.1
C-N: [CH2]CC(C)c1ccc(C=C)cc1C + amino radical, [NH2] | 356.6
C-H: [CH2]c1cc(C=C)ccc1C(C)CCN + hydrogen atom, [H] | 374.2
C-H: C=Cc1ccc([C](C)CCN)c(C)c1 + hydrogen atom, [H] | 379.2
C-H: C=Cc1ccc(C(C)C[CH]N)c(C)c1 + hydrogen atom, [H] | 381.0
N-H: C=Cc1ccc(C(C)CC[NH])c(C)c1 + hydrogen atom, [H] | 410.5
C-H: C=Cc1ccc(C(C)[CH]CN)c(C)c1 + hydrogen atom, [H] | 411.7
C-C: C=Cc1cc[c]c(C)c1 + C[CH]CCN | 419.3
C-H: [CH2]C(CCN)c1ccc(C=C)cc1C + hydrogen atom, [H] | 419.6
C-C: C=Cc1c[c]c(C(C)CCN)cc1 + methyl radical, [CH3] | 425.3
C-H: C=[C]c1ccc(C(C)CCN)c(C)c1 + hydrogen atom, [H] | 426.7
C-H: C=Cc1c[c]c(C(C)CCN)c(C)c1 + hydrogen atom, [H] | 461.0
C-H: C=Cc1[c]c(C)c(C(C)CCN)cc1 + hydrogen atom, [H] | 462.4
C-H: [CH]=Cc1ccc(C(C)CCN)c(C)c1 + hydrogen atom, [H] | 463.8
C-H: C=Cc1[c]cc(C(C)CCN)c(C)c1 + hydrogen atom, [H] | 467.5
C-C: vinyl radical, [CH]=C + Cc1c[c]ccc1C(C)CCN | 484.8